# Computed enthalpies of homolysis (gas phase, 298.15 K, from a machine-learned potential, ±0.6 kcal/mol)

## CN(C)c1ccc2cccc(S)c2c1

| bond | radicals formed | enthalpy of homolysis (kcal/mol) |
| --- | --- | --- |
| C-N | [CH3] + C[N]c1ccc2cccc(S)c2c1 | 69.2 |
| C-N | C[N]C + Sc1cccc2cc[c]cc12 | 95.4 |
| C-S | CN(C)c1ccc2ccc[c]c2c1 + [SH] | 88.1 |
| C-H | [CH2]N(C)c1ccc2cccc(S)c2c1 + [H] | 90.1 |
| C-H | CN(C)c1[c]cc2cccc(S)c2c1 + [H] | 111.1 |
| C-H | CN(C)c1c[c]c2cccc(S)c2c1 + [H] | 112.9 |
| C-H | CN(C)c1ccc2[c]ccc(S)c2c1 + [H] | 113.2 |
| C-H | CN(C)c1ccc2c[c]cc(S)c2c1 + [H] | 113.0 |
| C-H | CN(C)c1ccc2cc[c]c(S)c2c1 + [H] | 113.2 |
| S-H | CN(C)c1ccc2cccc([S])c2c1 + [H] | 77.0 |
| C-H | CN(C)c1[c]c2c(S)cccc2cc1 + [H] | 111.0 |

## CN(C)c1ccc2ccccc2c1

| bond | radicals formed | enthalpy of homolysis (kcal/mol) |
| --- | --- | --- |
| C-N | [CH3] + C[N]c1ccc2ccccc2c1 | 68.5 |
| C-N | C[N]C + [c]1ccc2ccccc2c1 | 94.7 |
| C-H | [CH2]N(C)c1ccc2ccccc2c1 + [H] | 90.0 |
| C-H | CN(C)c1[c]cc2ccccc2c1 + [H] | 110.8 |
| C-H | CN(C)c1c[c]c2ccccc2c1 + [H] | 112.7 |
| C-H | CN(C)c1ccc2[c]cccc2c1 + [H] | 112.8 |
| C-H | CN(C)c1ccc2c[c]ccc2c1 + [H] | 112.9 |
| C-H | CN(C)c1ccc2cc[c]cc2c1 + [H] | 112.5 |
| C-H | CN(C)c1ccc2ccc[c]c2c1 + [H] | 112.7 |
| C-H | CN(C)c1[c]c2ccccc2cc1 + [H] | 112.2 |